Bond dissociation enthalpy by substituent (calculated, isolated molecules, 298.15 K, from a machine-learned potential, ±0.02 eV)

substituent	molecule	product	bond dissociation enthalpy (eV)
carboxymethyl	O=C(O)CC(CO)CO	[CH2]C(CO)CC(=O)O + [OH]	4.190
2-oxopropyl	CC(=O)CC(CO)CO	[CH2]C(CO)CC(C)=O + [OH]	4.210
hydroxy	OCC(O)CO	[OH] + [CH2]C(O)CO	4.169
methoxy	COC(CO)CO	[CH2]C(CO)OC + [OH]	4.091
methylsulfonyl	CS(=O)(=O)C(CO)CO	[CH2]C(CO)S(C)(=O)=O + [OH]	4.092

substituent	molecule	product	bond dissociation enthalpy (eV)
amino	C=CC(C)(C)CN	C=C[C](C)CN + [CH3]	3.244
hydroxy	C=CC(C)(C)CO	C=C[C](C)CO + [CH3]	3.239
cyano	C=CC(C)(C)CC#N	C=C[C](C)CC#N + [CH3]	3.250
benzyl	C=CC(C)(C)CCc1ccccc1	C=C[C](C)CCc1ccccc1 + [CH3]	3.154
methylthio	C=CC(C)(C)CSC	C=C[C](C)CSC + [CH3]	3.082